**Computed geometry (isolated molecules, Å, at the energy minimum)**

COC(=O)c1nc(C(N)=O)cc(N(C)C)n1, C9H12N4O3:

Rotational constants (GHz): 0.574, 0.435, 0.249

28
COC(=O)c1nc(C(N)=O)cc(N(C)C)n1 C9H12N4O3
H 1.3666 0.2858 -3.5082
C -2.9818 1.3085 3.1424
H -2.4687 1.9801 3.8259
H 2.6966 -1.3195 2.6051
H -3.2541 0.4009 3.6748
C 0.3415 -0.0800 -3.5127
C -0.9998 0.3933 2.3645
H -2.3928 -0.0780 -2.7410
C 1.3860 -0.5353 -0.9280
N -0.3710 0.3580 -2.3303
O -0.6795 0.1326 3.4935
C -1.7514 0.7731 -2.4979
C -0.1457 0.0706 1.1585
O -2.1420 0.9964 2.0265
H -1.8069 1.4973 -3.3080
N 1.0310 -0.4717 1.4397
H 4.2555 -2.0154 2.1945
H -2.1039 1.2240 -1.5783
H -3.8586 1.7849 2.7198
N -0.6480 0.3459 -0.0375
O 3.8757 -1.6912 -0.2943
H 2.0439 -0.8133 -1.7344
C 0.1156 0.0564 -1.1048
N 3.3859 -1.5956 1.9267
H -0.1605 0.3291 -4.3844
C 1.7809 -0.7676 0.3664
H 0.3590 -1.1694 -3.6000
C 3.1268 -1.4000 0.6214

COc1cc(S(C)(=O)=O)nc(OC(C)=O)n1, C8H10N2O5S:

Rotational constants (GHz): 0.559, 0.379, 0.249

26
COc1cc(S(C)(=O)=O)nc(OC(C)=O)n1 C8H10N2O5S
H 1.9431 3.0591 2.7793
C -0.9216 -0.3998 -1.1664
H 0.1892 -2.5819 3.0399
H 0.0118 0.6200 -4.6009
O 2.4133 1.1302 0.3479
C 2.1741 3.1007 1.7179
C -1.2200 -1.5795 -0.5383
H -1.1946 -3.6916 3.2580
O -2.3172 0.8131 -3.0054
H -1.4134 -1.9253 3.4183
O -1.5371 -1.5078 -3.4273
N -0.3526 -0.5834 1.4571
O 0.4465 1.5434 1.3746
C -0.8799 -2.7183 2.9017
H -1.6513 -2.4204 -1.0564
S -1.3096 -0.1956 -2.8995
H 3.2361 3.2497 1.5628
O -1.2064 -2.7115 1.5060
H 0.9803 -0.3043 -3.4127
C -0.9174 -1.6059 0.8340
C -0.1069 0.4833 0.7050
N -0.3673 0.6640 -0.5682
H 0.4367 1.3622 -3.0245
C 0.1999 0.4395 -3.5448
C 1.7506 1.8314 1.0541
H 1.6137 3.9287 1.2879

COc1cc(SC)nc(S)n1, C6H8N2OS2:

Rotational constants (GHz): 1.080, 0.614, 0.393

19
COc1cc(SC)nc(S)n1 C6H8N2OS2
H 1.0017 -1.0213 -3.4556
H -0.6801 -1.5791 -3.3277
C 0.0686 0.1155 1.4521
C -0.1761 1.3196 3.4569
S -0.9292 2.6308 -1.2634
H 0.5933 -2.7092 -3.8504
H -0.0382 1.1040 4.5102
C 0.2811 -1.0016 -0.6083
C -0.3997 1.1449 -0.4915
S 0.6770 -2.4305 -1.5352
O 0.1650 0.1053 2.7823
N -0.1200 0.1005 -1.2616
C 0.3608 -1.8615 -3.2102
N -0.3300 1.2230 0.8380
C 0.3962 -1.0541 0.7718
H 0.7150 -1.9389 1.2995
H -1.2075 1.5942 3.2521
H -0.8554 2.1297 -2.5003
H 0.4775 2.1287 3.1413